Computed bond dissociation enthalpy by substituent (isolated molecules, 298.15 K, from a machine-learned potential, ±0.5 kcal/mol)

substituent: molecule, product, bond dissociation enthalpy (kcal/mol)
- formyl: C#CCC(N)C=O, C#C[CH]C(N)C=O + [H], 89.3
- 2-hydroxyethyl: C#CCC(N)CCO, C#C[CH]C(N)CCO + [H], 89.5
- methoxymethyl: C#CCC(N)COC, C#C[CH]C(N)COC + [H], 89.8
- 4-(trifluoromethyl)phenyl: C#CCC(N)c1ccc(C(F)(F)F)cc1, C#C[CH]C(N)c1ccc(C(F)(F)F)cc1 + [H], 90.6
- propargyl: C#CCC(N)CC#C, C#C[CH]C(N)CC#C + [H], 90.7

- acetyl: CC(=O)CCCCF, CC(=O)[CH]CCCF + [H], 92.1
- acetamido: CC(=O)NCCCCF, CC(=O)N[CH]CCCF + [H], 93.8
- methyl: CCCCCF, C[CH]CCCF + [H], 98.7
- tert-butyl: CC(C)(C)CCCCF, CC(C)(C)[CH]CCCF + [H], 99.5
- methylsulfonyl: CS(=O)(=O)CCCCF, CS(=O)(=O)[CH]CCCF + [H], 99.9

- dimethylamino: Cc1ccc(N(C)C)nc1, Cc1[c]nc(N(C)C)cc1 + [H], 106.4
- ethynyl: C#Cc1ccc(C)cn1, C#Cc1ccc(C)[c]n1 + [H], 106.8
- acetyl: CC(=O)c1ccc(C)cn1, CC(=O)c1ccc(C)[c]n1 + [H], 107.2
- mercapto: Cc1ccc(S)nc1, Cc1[c]nc(S)cc1 + [H], 107.7
- trifluoromethyl: Cc1ccc(C(F)(F)F)nc1, Cc1[c]nc(C(F)(F)F)cc1 + [H], 107.7